Vibrations, computed (isolated molecules, harmonic)

O/N=C\n1ncnn1, C2H3N5O:

Vibrational wavenumbers, cm⁻¹: 82, 197, 232, 365, 560, 613, 664, 704, 721, 836, 878, 904, 988, 1012, 1045, 1155, 1215, 1270, 1318, 1364, 1384, 1482, 1564, 1655, 3264, 3302, 3518
Zero-point energy: 46.2 kcal/mol
Entropy at 298.15 K (vibrations below 60 cm^-1 counted as 60): 332.7 J/(mol K)
Rotational constants (GHz): 6.092, 1.647, 1.297

O/N=C/n1nnc(COC(F)(F)F)n1, C4H4F3N5O2:

Vibrational wavenumbers, cm⁻¹: 19, 20, 73, 92, 108, 143, 151, 200, 308, 317, 395, 419, 429, 440, 464, 482, 615, 625, 665, 705, 740, 818, 898, 919, 921, 1003, 1018, 1036, 1082, 1111, 1195, 1199, 1251, 1267, 1283, 1305, 1318, 1395, 1407, 1454, 1482, 1512, 1574, 1710, 3085, 3148, 3208, 3838
Zero-point energy: 69.8 kcal/mol
Entropy at 298.15 K (vibrations below 60 cm^-1 counted as 60): 470.9 J/(mol K)
Rotational constants (GHz): 1.780, 0.255, 0.237